Conformers, computed (gas phase, atoms numbered as in the SMILES, hydrogens last, machine-learned potential, ±0.1 kcal/mol):

CC(C)/C=C(/Cc1cccc([Si](C)(C)C)c1)n1nnnc1Cl:

conformer	shape	energy above the lowest (kcal/mol)
1	C1-C2-C4-C5 124°; C4-C5-C6-C7 118°; C5-C6-C7-C8 -93°; C10-C11-Si12-C13 -47°; C4-C5-N17-N18 114°	0.00
2	C1-C2-C4-C5 127°; C4-C5-C6-C7 124°; C5-C6-C7-C8 115°; C10-C11-Si12-C13 -178°; C4-C5-N17-N18 119°	1.42
3	C1-C2-C4-C5 107°; C4-C5-C6-C7 126°; C5-C6-C7-C8 139°; C10-C11-Si12-C13 71°; C4-C5-N17-N18 -58°	2.36
4	C1-C2-C4-C5 131°; C4-C5-C6-C7 -126°; C5-C6-C7-C8 -137°; C10-C11-Si12-C13 112°; C4-C5-N17-N18 60°	2.42
5	C1-C2-C4-C5 127°; C4-C5-C6-C7 -4°; C5-C6-C7-C8 95°; C10-C11-Si12-C13 66°; C4-C5-N17-N18 109°	2.91

CC(C)/C=C(\Cc1cccc([Si](C)(C)C)c1)n1nnnc1Cl:

conformer	shape	energy above the lowest (kcal/mol)
1	C1-C2-C4-C5 -114°; C4-C5-C6-C7 113°; C5-C6-C7-C8 -90°; C10-C11-Si12-C13 -173°; C4-C5-N17-N18 120°	0.00
2	C1-C2-C4-C5 -124°; C4-C5-C6-C7 -112°; C5-C6-C7-C8 91°; C10-C11-Si12-C13 -65°; C4-C5-N17-N18 -120°	0.05
3	C1-C2-C4-C5 112°; C4-C5-C6-C7 -110°; C5-C6-C7-C8 88°; C10-C11-Si12-C13 -154°; C4-C5-N17-N18 -121°	0.42
4	C1-C2-C4-C5 -115°; C4-C5-C6-C7 116°; C5-C6-C7-C8 108°; C10-C11-Si12-C13 -123°; C4-C5-N17-N18 126°	0.90
5	C1-C2-C4-C5 123°; C4-C5-C6-C7 108°; C5-C6-C7-C8 92°; C10-C11-Si12-C13 -177°; C4-C5-N17-N18 122°	1.04

CC(C)/C=C/[C@@H](S[C@@H]1Cc2nsc(C#N)c21)c1nn[nH]c1Br:

conformer	shape	energy above the lowest (kcal/mol)
1	C1-C2-C4-C5 -119°; C4-C5-C6-S7 108°; C5-C6-S7-C8 79°; C6-S7-C8-C9 -153°; C5-C6-C17-N18 -36°	0.00
2	C1-C2-C4-C5 -117°; C4-C5-C6-S7 117°; C5-C6-S7-C8 -173°; C6-S7-C8-C9 56°; C5-C6-C17-N18 120°	0.07
3	C1-C2-C4-C5 123°; C4-C5-C6-S7 -5°; C5-C6-S7-C8 -169°; C6-S7-C8-C9 56°; C5-C6-C17-N18 114°	0.83
4	C1-C2-C4-C5 123°; C4-C5-C6-S7 -118°; C5-C6-S7-C8 58°; C6-S7-C8-C9 -88°; C5-C6-C17-N18 -60°	1.80
5	C1-C2-C4-C5 -121°; C4-C5-C6-S7 99°; C5-C6-S7-C8 57°; C6-S7-C8-C9 -87°; C5-C6-C17-N18 -39°	2.08